**Calculated electron affinities of radicals (gas phase, 298.15 K, ±0.02 eV)**

radical	anion	electron affinity (eV)
[CH2]C(=O)Nc1ccc(S(C)(=O)=O)s1	[CH2-]C(=O)Nc1ccc(S(C)(=O)=O)s1	2.570
CC(=O)[N]c1ccc(S(C)(=O)=O)s1	CC(=O)[N-]c1ccc(S(C)(=O)=O)s1	3.262
[CH2]S(=O)(=O)c1ccc(NC(C)=O)s1	[CH2-]S(=O)(=O)c1ccc(NC(C)=O)s1	2.403